# Geometry and vibrations, calculated (isolated molecules, Å, at the energy minimum)

## CC(C)CC(=O)/N=C/N, C6H12N2O

21
C6H12N2O
C -0.4871 1.3336 1.8343
C -1.3277 0.3922 0.9803
C -2.2940 -0.4013 1.8507
C -0.4460 -0.5559 0.1824
C 0.3526 0.0941 -0.9176
O 0.1707 1.2389 -1.2816
N 1.2912 -0.7925 -1.4904
C 2.0838 -0.2371 -2.3383
N 3.0136 -0.9399 -2.9984
H 0.1901 1.9236 1.2200
H -1.1228 2.0195 2.3944
H 0.1039 0.7636 2.5550
H -1.9001 0.9927 0.2703
H -1.7470 -1.0282 2.5579
H -2.9370 0.2650 2.4256
H -2.9302 -1.0511 1.2494
H -1.0438 -1.3345 -0.3019
H 0.2510 -1.0908 0.8332
H 2.0410 0.8276 -2.5632
H 3.0957 -1.9254 -2.8269
H 3.6423 -0.4941 -3.6352

Vibrational wavenumbers, cm⁻¹: 23, 55, 98, 128, 192, 230, 235, 239, 263, 305, 354, 415, 437, 502, 584, 651, 739, 851, 897, 924, 934, 979, 987, 1060, 1063, 1133, 1158, 1205, 1218, 1255, 1319, 1327, 1369, 1386, 1404, 1417, 1423, 1453, 1495, 1500, 1511, 1521, 1618, 1681, 1746, 3024, 3025, 3027, 3049, 3068, 3094, 3101, 3109, 3116, 3127, 3614, 3760
Zero-point energy: 474.9 kJ/mol
Entropy at 298.15 K (vibrations below 60 cm^-1 counted as 60): 427.2 J/(mol K)
Rotational constants (GHz): 4.488, 0.689, 0.647

## CC(C)CC(=O)/N=C\N, C6H12N2O

21
C6H12N2O
C -1.4974 -0.7679 -1.3588
C -1.5445 -0.1988 0.0541
C -2.8574 0.5370 0.2920
C -0.3724 0.7382 0.3043
C 0.9784 0.0695 0.3548
O 1.0904 -1.1486 0.4661
N 2.0309 0.9764 0.2953
C 3.2458 0.5169 0.3539
N 3.6511 -0.7514 0.4618
H -0.5768 -1.3224 -1.5303
H -2.3365 -1.4415 -1.5337
H -1.5586 0.0381 -2.0935
H -1.4693 -1.0274 0.7611
H -2.9499 1.3868 -0.3872
H -3.7098 -0.1200 0.1199
H -2.9217 0.9158 1.3124
H -0.3302 1.5279 -0.4492
H -0.4868 1.2553 1.2625
H 4.0482 1.2465 0.3089
H 4.6289 -0.9646 0.4925
H 2.9377 -1.4657 0.5129

Vibrational wavenumbers, cm⁻¹: 40, 59, 110, 141, 229, 254, 294, 299, 311, 376, 414, 441, 448, 532, 607, 769, 793, 852, 901, 916, 934, 979, 988, 1038, 1067, 1135, 1151, 1201, 1211, 1257, 1312, 1339, 1371, 1404, 1407, 1420, 1439, 1455, 1495, 1500, 1512, 1520, 1534, 1661, 1700, 3025, 3026, 3029, 3050, 3076, 3095, 3102, 3109, 3125, 3149, 3506, 3719
Zero-point energy: 477.5 kJ/mol
Entropy at 298.15 K (vibrations below 60 cm^-1 counted as 60): 414.1 J/(mol K)
Rotational constants (GHz): 4.307, 0.776, 0.718

## C#Cc1c(NO)ccc(C(C)(C)C)c1[Si](C)(C)C, C15H23NOSi

41
C15H23NOSi
C 1.3136 3.3094 1.8117
C 1.2596 2.1878 1.3626
C 1.3752 0.8668 0.8168
C 2.6778 0.3319 0.8622
N 3.6849 1.0361 1.5448
O 4.9766 0.7362 1.0319
C 2.9156 -0.9043 0.2925
C 1.8706 -1.5737 -0.3202
C 0.5646 -1.0793 -0.3750
C -0.4893 -1.9096 -1.1140
C 0.0881 -3.1693 -1.7688
C -1.0742 -1.0816 -2.2667
C -1.5483 -2.4022 -0.1197
C 0.2816 0.1715 0.2334
Si -1.3556 1.1812 0.3820
C -1.1834 2.6327 -0.7891
C -3.0478 0.4483 0.0030
C -1.5659 1.7204 2.1753
H 1.2989 4.2913 2.2159
H 3.5575 2.0360 1.4496
H 5.4451 0.4185 1.8069
H 3.9098 -1.3217 0.3063
H 2.0974 -2.5243 -0.7752
H 0.4995 -3.8621 -1.0352
H 0.8599 -2.9324 -2.5009
H -0.7184 -3.6852 -2.2916
H -0.3154 -0.9551 -3.0401
H -1.3924 -0.0896 -1.9664
H -1.9298 -1.5945 -2.7102
H -1.1085 -3.1647 0.5243
H -1.9216 -1.6130 0.5203
H -2.3942 -2.8480 -0.6465
H -0.2353 3.1532 -0.6705
H -1.2590 2.2965 -1.8249
H -1.9908 3.3468 -0.6141
H -3.7111 1.3194 0.0117
H -3.1747 -0.0513 -0.9524
H -3.3957 -0.2180 0.7910
H -0.8484 1.2461 2.8432
H -1.4475 2.7971 2.2850
H -2.5690 1.4528 2.5111

Vibrational wavenumbers, cm⁻¹: 33, 62, 67, 97, 114, 119, 129, 138, 154, 161, 168, 186, 206, 219, 227, 238, 244, 265, 278, 290, 304, 319, 336, 340, 363, 396, 411, 415, 433, 454, 469, 512, 542, 552, 599, 639, 647, 663, 665, 682, 693, 710, 726, 759, 780, 795, 801, 817, 846, 855, 871, 876, 894, 944, 950, 953, 966, 972, 1043, 1052, 1053, 1158, 1173, 1204, 1229, 1243, 1272, 1288, 1294, 1299, 1304, 1315, 1388, 1394, 1401, 1402, 1431, 1452, 1460, 1463, 1465, 1470, 1474, 1476, 1487, 1497, 1504, 1506, 1509, 1518, 1533, 1619, 1627, 2142, 3022, 3026, 3029, 3032, 3036, 3036, 3096, 3098, 3100, 3103, 3105, 3114, 3116, 3131, 3135, 3155, 3172, 3190, 3218, 3234, 3457, 3519, 3827
Zero-point energy: 905.8 kJ/mol
Entropy at 298.15 K (vibrations below 60 cm^-1 counted as 60): 621.2 J/(mol K)
Rotational constants (GHz): 0.473, 0.344, 0.224

## FC(F)C[C@H](F)S, C3H5F3S

12
C3H5F3S
F 1.5041 1.5968 -0.4413
C 1.0980 0.8484 0.6208
F 2.2146 0.4537 1.2837
C 0.3550 -0.3671 0.1286
C -0.8990 0.0124 -0.6264
F -1.6980 0.7665 0.2250
S -1.8007 -1.3907 -1.2814
H 0.5168 1.4901 1.2784
H 1.0198 -0.9347 -0.5199
H 0.0913 -0.9833 0.9880
H -0.6684 0.6398 -1.4862
H -1.7335 -2.1319 -0.1693

Vibrational wavenumbers, cm⁻¹: 64, 104, 144, 239, 284, 352, 401, 490, 499, 570, 766, 866, 929, 986, 1090, 1124, 1136, 1157, 1258, 1289, 1356, 1374, 1413, 1443, 1469, 2702, 3073, 3100, 3123, 3142
Zero-point energy: 215.0 kJ/mol
Entropy at 298.15 K (vibrations below 60 cm^-1 counted as 60): 368.1 J/(mol K)
Rotational constants (GHz): 4.329, 1.020, 0.967